## Isomers, calculated (gas phase, 298.15 K)

### C13H13N3O2S2 (±4 kJ/mol)

isomer: relative enthalpy (kJ/mol)
CS(=O)(=O)c1cccc(N[C@H]2Cc3ncncc3S2)c1: 10
C=C[C@](S)(Cc1nsc(C(=O)O)n1)c1ncccc1C: 0

### C7H9NO (±0.8 kJ/mol)

COC/C=C\C=C\C#N: 10
COC/C=C\C=C/C#N: 8
COC/C=C/C=C\C#N: 0
COC/C=C/C=C/C#N: 0

### C4H7NO6 (±0.9 kJ/mol)

O=C(O)C[C@H](O)[C@H](O)[N+](=O)[O-]: 2
O=C(O)C[C@H](O)[C@@H](O)[N+](=O)[O-]: 0

### C13H18BNO2 (±1.1 kJ/mol)

C=C[C@H](C[C@@H](C=C)c1ccc(N)cc1)B(O)O: 3
C=C[C@@H](C[C@@H](C=C)B(O)O)c1ccc(N)cc1: 0

### C18H21NO3 (±1.3 kJ/mol)

O=C(Oc1occ2ccccc12)[C@]12CCCC[C@H]1CCCN2: 16
O=C(Oc1occ2ccccc12)[C@]12CCCC[C@@H]1CCCN2: 0

### C8H14N6O2 (±3 kJ/mol)

NCO/C(=C\c1cn(CC(N)=O)nn1)CN: 71
C=CN(CN)C(=O)n1nc(N(C)C)nc1O: 0

### C13H8F2N6S (±1.3 kJ/mol)

C#Cc1ncc2nnc(/C(=C\C#N)SC)nc2c1NC(F)F: 11
C#Cc1ncc2nnc(/C(=C/C#N)SC)nc2c1NC(F)F: 0

### C6H8N2O3 (±0.9 kJ/mol)

COCC(=O)O/N=C/CC#N: 2
COCC(=O)O/N=C\CC#N: 0